Conformers of FC(F)[C@@H]1C[C@@H]1c1cccs1, calculated (gas phase, atoms numbered as in the SMILES, hydrogens last, machine-learned potential, ±0.4 kJ/mol)

conformer: shape, energy above the lowest (kJ/mol)
1: F1-C2-C4-C5 158°; C5-C6-C7-C8 -136°, 0.00
2: F1-C2-C4-C5 18°; C5-C6-C7-C8 33°, 6.04
3: F1-C2-C4-C5 29°; C5-C6-C7-C8 -135°, 9.39
4: F1-C2-C4-C5 150°; C5-C6-C7-C8 35°, 10.17